Electron affinities of radicals, computed (gas phase, 298.15 K, from a machine-learned potential, ±1.9 kJ/mol):

radical: anion; electron affinity (kJ/mol)
C=C(C)[CH]C(=O)N(C)C: C=C(C)[CH-]C(=O)N(C)C; 152.3
[CH2]C(=O)OC=C=CC: [CH2-]C(=O)OC=C=CC; 204.0
[S]C1CCC(Br)CC1: [S-]C1CCC(Br)CC1; 229.8